Acidities (calculated, gas phase, 298.15 K, ±2 kJ/mol)

NC1CCC(Cl)C(F)C1

| ion formed | atom | deprotonation enthalpy (kJ/mol) |
| --- | --- | --- |
| [NH-]C1CCC(Cl)C(F)C1 | N | 1602 |

NC1CCC1CO

| ion formed | atom | deprotonation enthalpy (kJ/mol) |
| --- | --- | --- |
| NC1CCC1C[O-] | O | 1547 |
| [NH-]C1CCC1CO | N | 1580 |

NC1CCC1S(=O)(=O)NC1CCCCC1

| ion formed | atom | deprotonation enthalpy (kJ/mol) |
| --- | --- | --- |
| NC1CCC1S(=O)(=O)[N-]C1CCCCC1 | N | 1435 |
| NC1CC[C-]1S(=O)(=O)NC1CCCCC1 | C | 1539 |

NC1CCCC(Nc2ccccc2NC(=O)Nc2ccccc2)S1

| ion formed | atom | deprotonation enthalpy (kJ/mol) |
| --- | --- | --- |
| NC1CCCC(Nc2ccccc2[N-]C(=O)Nc2ccccc2)S1 | N | 1429 |
| NC1CCCC(Nc2ccccc2NC(=O)[N-]c2ccccc2)S1 | N | 1432 |
| NC1CCCC([N-]c2ccccc2NC(=O)Nc2ccccc2)S1 | N | 1438 |

NC1CCCC(S(N)(=O)=O)C1

| ion formed | atom | deprotonation enthalpy (kJ/mol) |
| --- | --- | --- |
| [NH-]S(=O)(=O)C1CCCC(N)C1 | N | 1439 |
| [NH-]C1CCCC(S(N)(=O)=O)C1 | N | 1609 |